**Vibrations of CN(C)/C=C\C(F)(F)F, C5H8F3N, computed (isolated molecules, harmonic)**

Vibrational wavenumbers, cm⁻¹: 49, 94, 129, 156, 206, 228, 278, 324, 356, 442, 487, 540, 606, 628, 683, 774, 800, 895, 973, 1085, 1095, 1130, 1136, 1170, 1176, 1252, 1289, 1311, 1432, 1459, 1476, 1491, 1500, 1513, 1521, 1546, 1707, 3008, 3029, 3086, 3104, 3137, 3168, 3176, 3233
Zero-point energy: 346.2 kJ/mol
Entropy at 298.15 K (vibrations below 60 cm^-1 counted as 60): 400.9 J/(mol K)
Rotational constants (GHz): 3.394, 0.961, 0.875